**Geometry, calculated (isolated molecules, Å, at the energy minimum)**

COC(=O)C[C@H](Br)O[C@@H]1CCC[C@@H](C(F)(F)C(C)C)C1, C14H23BrF2O3

Rotational constants (GHz): 0.359, 0.168, 0.142

43
COC(=O)C[C@H](Br)O[C@@H]1CCC[C@@H](C(F)(F)C(C)C)C1 C14H23BrF2O3
C -0.817 0.338 -0.875
C -0.395 -1.124 -1.007
H -0.261 -1.575 -0.023
H 1.690 1.867 3.619
H 3.878 -1.152 1.549
C 2.321 0.285 1.631
C -2.751 -1.519 1.257
F -2.262 1.898 0.049
H 2.411 3.275 2.788
H 1.159 -2.312 -1.926
O 2.781 1.511 1.887
H -1.212 2.036 -2.147
F -3.177 0.127 -0.826
H 0.957 2.477 2.124
H -3.056 0.219 3.236
H 1.176 1.438 -2.473
C 0.402 0.883 -3.006
H -3.997 0.887 1.902
H 0.307 1.335 -3.994
H -0.047 0.856 -0.296
H -1.172 -1.691 -1.528
C -2.100 0.538 -0.079
O 1.977 -0.630 -1.068
C 3.313 -0.539 0.847
C 0.829 -0.573 -3.146
H -2.268 -2.158 0.523
Br 3.857 -2.694 -0.949
H -3.812 -1.477 1.016
C 0.902 -1.258 -1.796
O 1.245 -0.119 1.999
H -2.540 1.713 2.450
H 1.798 -0.657 -3.637
H -1.138 -0.158 1.673
H 0.100 -1.113 -3.755
C 1.893 2.332 2.659
C 2.563 -1.419 -0.120
H 1.859 -2.078 0.383
H -2.642 -1.986 2.235
C -2.986 0.737 2.280
H -1.707 0.493 -2.824
C -0.919 0.992 -2.254
H 4.007 0.104 0.311
C -2.166 -0.108 1.309

COC(=O)CC(C)(C)[C@H]1N[C@H](S(C)(=O)=O)[C@H](Cl)[C@H](Br)S1, C11H19BrClNO4S2

Rotational constants (GHz): 0.313, 0.172, 0.131

39
COC(=O)CC(C)(C)[C@H]1N[C@H](S(C)(=O)=O)[C@H](Cl)[C@H](Br)S1 C11H19BrClNO4S2
H 0.423 -3.226 -3.011
C 1.635 2.792 -1.025
H 0.550 -2.349 1.234
H 1.386 0.302 1.346
H -0.035 -1.974 2.897
H 2.716 2.906 -0.945
C 0.790 -2.939 -2.033
C 2.131 0.402 -1.288
C 1.488 1.319 0.974
C -1.381 -0.168 0.883
H 2.509 1.640 1.184
H -0.252 1.019 -2.001
Br -3.633 3.393 1.129
H -1.505 2.350 1.731
S -1.401 2.546 -0.681
H -0.691 0.158 1.663
O 1.202 -1.570 -2.167
H -1.352 -0.592 -1.072
C 1.229 1.404 -0.527
O -2.044 -2.600 0.095
H -3.102 0.538 1.976
H 1.160 3.576 -0.441
C 1.805 -1.054 -1.090
H 1.633 -3.559 -1.740
H 3.155 0.549 -0.945
N -0.730 -0.156 -0.402
H -0.004 -3.015 -1.293
C -2.173 2.145 0.896
S -1.764 -1.891 1.311
O 2.087 -1.696 -0.106
C -0.241 1.114 -0.914
H -0.413 -3.549 2.152
H 0.818 1.986 1.519
H 1.357 2.934 -2.071
Cl -3.833 0.271 -0.224
O -2.730 -1.847 2.370
C -2.635 0.704 1.008
H 2.087 0.628 -2.353
C -0.243 -2.491 1.965

COC(=O)CC(C)(C)[C@H]1N[C@H](S(C)(=O)=O)[C@H](Cl)[C@@H](Br)S1, C11H19BrClNO4S2

Rotational constants (GHz): 0.257, 0.183, 0.147

39
COC(=O)CC(C)(C)[C@H]1N[C@H](S(C)(=O)=O)[C@H](Cl)[C@@H](Br)S1 C11H19BrClNO4S2
O 3.018 1.027 0.088
C -3.771 1.078 1.994
H -0.151 -2.950 -2.157
Cl -2.499 3.337 -0.111
O -3.433 -0.044 -0.342
O 2.651 -0.570 1.617
H -0.271 2.690 -0.413
H 1.052 -1.927 -2.944
H 0.910 -2.186 1.375
H -1.026 1.603 1.596
Br -1.259 2.964 -3.196
C -0.157 -0.635 -0.770
H 2.547 -0.509 -1.634
H 1.410 -3.496 0.332
H 2.401 2.027 1.793
H 3.557 2.863 0.715
H 4.102 1.538 1.785
H -2.329 1.085 -1.989
N -0.091 0.178 0.441
S -2.745 0.135 0.908
H -1.113 -1.161 -0.864
H -3.196 1.365 2.870
C 0.724 -2.653 0.411
C 3.288 1.917 1.173
H -0.010 -0.425 1.251
S 0.005 0.451 -2.224
H -4.168 1.939 1.471
H 1.565 -3.345 -2.026
H 3.082 -1.908 -0.701
C 2.366 -1.084 -0.728
C 0.848 -2.525 -2.057
C 0.955 -1.703 -0.770
H -4.564 0.388 2.280
H -0.296 -3.036 0.392
C 2.669 -0.211 0.464
C -1.213 2.147 -0.464
C -1.366 1.566 -1.857
C -1.178 1.090 0.644
O -2.314 -1.021 1.648